## Tautomeric equilibria, calculated (gas phase, 298.15 K, from a machine-learned potential, ±2 kJ/mol)

tautomer A: tautomer B, ΔH (A to B) (kJ/mol), ΔG (A to B) (kJ/mol), B at equilibrium (%)
COC(=O)CC(=O)C=CCBr: COC(=O)C=C(O)C=CCBr, -17.4, -14.0, >99
COC(=O)CC(=O)C=CCCN: COC(O)=CC(O)=CC=CCN, 108.0, 108.1, <1
COC(=O)CC(=O)C=CCCN: COC(=O)C=C(O)C=CCCN, -16.5, -13.6, >99
COC(=O)CC(=O)C=CCCN: COC(=O)C=C(O)CC=CCN, 1.6, 3.6, 19
COC(=O)CC(=O)C=CCCc1ccccc1: COC(O)=CC(=O)CC=CCc1ccccc1, 40.2, 42.5, <1
COC(=O)CC(=O)C=CCCc1ccccc1: COC(=O)C=C(O)C=CCCc1ccccc1, -11.6, -10.3, 98
COC(=O)CC(=O)C=CCCc1ccccc1: COC(=O)CC(=O)CC=CCc1ccccc1, 13.3, 11.0, 1
COC(=O)CC(=O)C=CCN: COC(=O)C=C(O)C=CCN, -15.5, -12.3, >99
COC(=O)CC(=O)C=CCN(C)C: COC(=O)C=C(O)C=CCN(C)C, -8.6, -5.3, 89
COC(=O)CC(=O)C=CCNC(C)=O: COC(=O)C=C(O)C=CCN=C(C)O, 34.7, 37.8, <1
COC(=O)CC(=O)C=CCNC(C)=O: COC(=O)C=C(O)C=CCNC(C)=O, -16.8, -14.8, >99
COC(=O)CC(=O)C=CCNC(C)=O: COC(=O)CC(=O)C=CCN=C(C)O, 51.2, 56.9, <1
COC(=O)CC(=O)C=CCS: COC(=O)C=C(O)C=CCS, -13.0, -9.9, 98
COC(=O)CC(=O)C=CCS(C)(=O)=O: COC(=O)C=C(O)C=CCS(C)(=O)=O, -6.3, -5.6, 90
COC(=O)CC(=O)C=CC[N+](=O)[O-]: COC(=O)CC(O)=CC=C=[N+]([O-])O, 170.9, 169.5, <1
COC(=O)CC(=O)C=CC[N+](=O)[O-]: COC(=O)CC(=O)CC=C=[N+]([O-])O, 160.6, 161.6, <1
COC(=O)CC(=O)C=CC[N+](=O)[O-]: COC(=O)CC(=O)C=CC=[N+]([O-])O, 22.4, 22.6, <1
COC(=O)CC=CC(=O)CBr: COC(O)=CC=CC(O)=CBr, 107.4, 110.6, <1
COC(=O)CC=CC(=O)CBr: COC(=O)C=CCC(O)=CBr, 33.8, 36.0, <1
COC(=O)CC=CC(=O)CBr: COC(=O)C=CCC(=O)CBr, 2.9, 2.9, 24
COC(=O)CC=CC(=O)CBr: COC(O)=CC=CC(=O)CBr, 69.7, 72.4, <1
COC(=O)CC=CC(=O)CC#N: COC(O)=CC=CC(O)=CC#N, 85.9, 90.0, <1
COC(=O)CC=CC(=O)CC#N: COC(=O)C=CCC(=O)CC#N, 1.3, 1.8, 33
COC(=O)CC=CC(=O)CC#N: COC(=O)C=CC=C(O)CC#N, 23.9, 25.9, <1
COC(=O)CC=CC(=O)CC#N: COC(=O)C=CCC(O)=CC#N, 2.7, 9.9, 2
COC(=O)CC=CC(=O)CC(=O)OC: COC(=O)C=CC=C(O)C=C(O)OC, 92.9, 95.8, <1
COC(=O)CC=CC(=O)CC(=O)OC: COC(=O)C=CCC(=O)CC(=O)OC, 4.8, 3.4, 20
COC(=O)CC=CC(=O)CC(=O)OC: COC(=O)C=CC=C(O)CC(=O)OC, 9.8, 12.8, <1